**Reaction energies, calculated (gas phase, 298.15 K, from a machine-learned potential, ±0.03 eV)**

reaction	type	ΔH (eV)	ΔG (eV)
O=C(O)CC=CC(=O)OO + ClCl = O=C(C=CC(Cl)C(=O)O)OO + Cl	chlorination of a saturated carbon	-1.008	-0.994
O=C(O)CC=CC(=O)OO + Br = O=C(O)CCC(Br)C(=O)OO	addition of hydrogen bromide to the C=C bond	-0.585	-0.106
O=C(O)CC=CC(=O)OO + BrBr = O=C(O)CC(Br)C(Br)C(=O)OO	addition of bromine to the C=C bond	-0.966	-0.460
O=C(O)CC=CC(=O)OO + O = O=C(O)CC(O)CC(=O)OO	addition of water to the C=C bond	-0.543	-0.041
O=C(O)CC=CC(F)(F)F = CC=CC(F)(F)F + O=C=O	loss of carbon dioxide	-0.392	-0.853
O=C(O)CC=CC(F)(F)F + ClCl = O=C(O)C(Cl)C=CC(F)(F)F + Cl	chlorination of a saturated carbon	-1.022	-0.994
O=C(O)CC=CC(F)(F)F + O = O=C(O)CCC(O)C(F)(F)F	addition of water to the C=C bond	-0.559	-0.003
O=C(O)CC=CC(F)(F)F + Br = O=C(O)CC(Br)CC(F)(F)F	addition of hydrogen bromide to the C=C bond	-0.766	-0.260
O=C(O)CC=CCCc1ccccc1 = CC=CCCc1ccccc1 + O=C=O	loss of carbon dioxide	-0.290	-0.789
O=C(O)CC=CCCc1ccccc1 + ClCl = O=C(O)CC=CC(Cl)Cc1ccccc1 + Cl	chlorination of a saturated carbon	-1.280	-1.278
O=C(O)CC=CCCc1ccccc1 + C = CCC=CCCc1ccccc1 + O=CO	exchange of groups with methane	0.421	0.306
O=C(O)CC=CCCc1ccccc1 + CO = COC(=O)CC=CCCc1ccccc1 + O	esterification with methanol	-0.230	-0.180
O=C(O)CC=CCCl + Cl = O=C(O)CC(Cl)CCCl	addition of hydrogen chloride to the C=C bond	-0.700	-0.200
O=C(O)CC=CCCl + C = CCC=CCCl + O=CO	exchange of groups with methane	0.381	0.301
O=C(O)CC=CCCl + ClCl = O=C(O)CC=CC(Cl)Cl + Cl	chlorination of a saturated carbon	-1.149	-1.114
O=C(O)CC=CCCl + C = C=CCC(=O)O + CCCl	exchange of groups with methane	0.171	0.087
O=CC=CCBr + BrBr = O=CC(Br)C(Br)CBr	addition of bromine to the C=C bond	-1.015	-0.508
O=CC=CCBr + C = C=O + CC=CCBr	exchange of groups with methane	0.490	0.432
O=CC=CCBr + OO = O=C(O)C=CCBr + O	oxidation of the C(=O)-H group with hydrogen peroxide	-3.767	-3.707
O=CC=CCBr + Cl = O=CC(Cl)CCBr	addition of hydrogen chloride to the C=C bond	-0.513	-0.040
O=CC=CCC1CC1 + [H][H] = CCCCC=CC=O	opening of the three-membered ring with hydrogen	-1.562	-1.235
O=CC=CCC1CC1 + [H][H] = CC(C)CC=CC=O	opening of the three-membered ring with hydrogen	-1.642	-1.307
O=CC=CCC1CC1 + Br = O=CCC(Br)CC1CC1	addition of hydrogen bromide to the C=C bond	-0.618	-0.151
O=CC=CCC1CC1 + C = CC1CC1 + CC=CC=O	exchange of groups with methane	0.120	0.029
O=CC=CCCc1ccccc1 + O = O=CC(O)CCCc1ccccc1	addition of water to the C=C bond	-0.344	0.166
O=CC=CCCc1ccccc1 + Br = O=CCC(Br)CCc1ccccc1	addition of hydrogen bromide to the C=C bond	-0.635	-0.139
O=CC=CCCc1ccccc1 + [H][H] = OCC=CCCc1ccccc1	hydrogenation of the C=O bond	-0.630	-0.230
O=CC=CCCc1ccccc1 + Cl = O=CCC(Cl)CCc1ccccc1	addition of hydrogen chloride to the C=C bond	-0.530	-0.062
O=CC=CC[N+](=O)[O-] + NO = O=[N+]([O-])CC=CC=NO + O	oxime formation	-0.652	-0.584
O=CC=CC[N+](=O)[O-] + Br = O=CC(Br)CC[N+](=O)[O-]	addition of hydrogen bromide to the C=C bond	-0.660	-0.169
O=CC=CC[N+](=O)[O-] + Cl = O=CCC(Cl)C[N+](=O)[O-]	addition of hydrogen chloride to the C=C bond	-0.563	-0.067
O=CC=CC[N+](=O)[O-] + C = C=CC[N+](=O)[O-] + CC=O	exchange of groups with methane	0.213	0.121